**Reaction enthalpies from bond strengths, computed (isolated molecules, 298.15 K, bond dissociation enthalpies in kcal/mol, ±0.5 kcal/mol)**

COC(=O)C(C[SiH3])CC=O + hydrogen peroxide (OO) → methyl hydroperoxide (COO) + O=CCC(C[SiH3])C(=O)O
Broken: O-C in COC(=O)C(C[SiH3])CC=O 101.8, O-O in hydrogen peroxide (OO) 50.1
Formed: O-O in methyl hydroperoxide (COO) 44.1, C-O in O=CCC(C[SiH3])C(=O)O 110.0
ΔH = 151.9 - 154.1 = -2.2 kcal/mol